**Isomers, computed (isolated molecules, 298.15 K)**

C7H12OS (±1.7 kJ/mol)

isomer	relative enthalpy (kJ/mol)
CCC(=S)CCC(C)=O	0
CS/C=C(/C)CC(C)=O	14
CC(C)(C)CC(=S)C=O	31
CC(C)(C)C(=S)CC=O	34
C=C(C)C(=S)CCCO	68
C=C(C)CC(=S)CCO	79
COC(=S)CC1CCC1	88
C=CCCC(=S)CCO	89
O/C(=C\C1CCC1)CS	92
OCC(=S)CC1CCC1	101
CC(C)CC(=S)[C@H]1CO1	126
COCCC(=S)C1CC1	147

C11H13NO (±1 kJ/mol)

isomer	relative enthalpy (kJ/mol)
c1ccc2c(c1)C[C@H]1CCN[C@H]1O2	0
c1ccc2c(c1)C[C@H]1CCN[C@@H]1O2	18

C8H13NO2 (±2 kJ/mol)

isomer	relative enthalpy (kJ/mol)
NC(=O)[C@H]1CO[C@@H](C2CC2)C1	0
CC#CCC(=O)O[C@H](C)CN	72
NCC(=O)/C=C/[C@H](O)C1CC1	106
CCCC(=O)O/N=C/C1CC1	158

C6H12O3 (±0.8 kJ/mol)

isomer	relative enthalpy (kJ/mol)
COCC[C@H](O)[C@@H]1CO1	0
COCC[C@H](O)[C@H]1CO1	2

C13H19N3O3 (±1.2 kJ/mol)

isomer	relative enthalpy (kJ/mol)
CC(C)(C)c1cc(C(=O)[C@H]2C[C@H](O)CCO2)nnn1	0
CC(C)(C)c1cc(C(=O)[C@H]2C[C@@H](O)CCO2)nnn1	2

C9H13ClF3NO2 (±1.1 kJ/mol)

isomer	relative enthalpy (kJ/mol)
NC(=O)[C@H]1[C@H](COC(F)(F)F)CCC[C@@H]1Cl	0
NC(=O)[C@H]1[C@@H](COC(F)(F)F)CCC[C@@H]1Cl	8
NC(=O)[C@H]1[C@@H](COC(F)(F)F)CCC[C@H]1Cl	9
NC(=O)[C@H]1[C@H](COC(F)(F)F)CCC[C@H]1Cl	14

C13H12F3NO (±1.2 kJ/mol)

isomer	relative enthalpy (kJ/mol)
Nc1ccc([C@@H]2C=C[C@H](OC(F)(F)F)C=C2)cc1	0
Nc1ccc([C@@H]2C=C[C@@H](OC(F)(F)F)C=C2)cc1	1

C15H13NO (±1.1 kJ/mol)

isomer	relative enthalpy (kJ/mol)
CC(=O)c1cccc(/C=C/c2ccncc2)c1	0
CC(=O)c1cccc(/C=C\c2ccncc2)c1	10